Conformers of CP(C)(=O)c1cccc(CO)c1 (calculated, isolated molecules, atoms numbered as in the SMILES, hydrogens last, ±0.4 kJ/mol)

| conformer | shape | relative energy (kJ/mol) |
| --- | --- | --- |
| 1 | C1-P2-C5-C6 -124°; C8-C9-C10-O11 -140°; C9-C10-O11-H24 60° | 0.0 |
| 2 | C1-P2-C5-C6 58°; C8-C9-C10-O11 42°; C9-C10-O11-H24 61° | 0.0 |
| 3 | C1-P2-C5-C6 -56°; C8-C9-C10-O11 -3°; C9-C10-O11-H24 179° | 2.0 |
| 4 | C1-P2-C5-C6 126°; C8-C9-C10-O11 22°; C9-C10-O11-H24 -173° | 4.9 |